Bond dissociation enthalpy by substituent, computed (isolated molecules, 298.15 K, ±0.02 eV)

| substituent | molecule | product | bond dissociation enthalpy (eV) |
| --- | --- | --- | --- |
| H | 3-trifluoromethylpyridine (FC(F)(F)c1cccnc1) | FC(F)(F)c1[c]nccc1 + [H] | 4.685 |
| amino | Nc1ccc(C(F)(F)F)cn1 | Nc1ccc(C(F)(F)F)[c]n1 + [H] | 4.701 |
| acetyl | CC(=O)c1ccc(C(F)(F)F)cn1 | CC(=O)c1ccc(C(F)(F)F)[c]n1 + [H] | 4.706 |
| mercapto | FC(F)(F)c1ccc(S)nc1 | FC(F)(F)c1[c]nc(S)cc1 + [H] | 4.712 |
| cyano | N#Cc1ccc(C(F)(F)F)cn1 | N#Cc1ccc(C(F)(F)F)[c]n1 + [H] | 4.730 |
| methylsulfonyl | CS(=O)(=O)c1ccc(C(F)(F)F)cn1 | CS(=O)(=O)c1ccc(C(F)(F)F)[c]n1 + [H] | 4.746 |
| fluoro | Fc1ccc(C(F)(F)F)cn1 | Fc1ccc(C(F)(F)F)[c]n1 + [H] | 4.763 |
| carboxy | O=C(O)c1ccc(C(F)(F)F)cn1 | O=C(O)c1ccc(C(F)(F)F)[c]n1 + [H] | 4.773 |